**Calculated bonds broken and formed (isolated molecules, 298.15 K, bond dissociation enthalpies in kJ/mol, ±2 kJ/mol)**

NC(=O)CPO + O → O=C(O)CPO + N
Broken: C-N in NC(=O)CPO 419.0, O-H in O 496.4
Formed: C-O in O=C(O)CPO 457.5, N-H in N 448.6
ΔH = 915.4 - 906.1 = 9.3 kJ/mol

NC(=O)COC(=O)CCO + Cl → O=C(Cl)CCO + NC(=O)CO
Broken: C-O in NC(=O)COC(=O)CCO 415.7, Cl-H in Cl 431.1
Formed: C-Cl in O=C(Cl)CCO 354.0, O-H in NC(=O)CO 442.2
ΔH = 846.8 - 796.2 = 50.6 kJ/mol